Acidities (calculated, gas phase, 298.15 K, machine-learned potential, ±0.5 kcal/mol)

**OC=CC1CC1c1ccc(F)cc1**

{"ion_formed": "[O-]C=CC1CC1c1ccc(F)cc1", "atom": "O", "deprotonation_enthalpy_kcal_per_mol": 347.0}

**OCC=CC1CC1C1CCC1**

{"ion_formed": "[O-]CC=CC1CC1C1CCC1", "atom": "O", "deprotonation_enthalpy_kcal_per_mol": 373.1}

**OCC=CC1CC1c1cccs1**

{"ion_formed": "[O-]CC=CC1CC1c1cccs1", "atom": "O", "deprotonation_enthalpy_kcal_per_mol": 372.4}